Geometry, calculated (isolated molecules, Å, at the energy minimum)

32
C9H16F3NO3
F 3.7047 0.2411 -1.4106
H 0.8368 -1.9364 1.0817
O -2.8910 -0.7083 1.9155
H -1.6093 3.3819 -0.7410
H 2.7819 -0.4294 0.9133
H -1.9550 0.2336 -0.3438
C -0.9890 -0.2632 -0.2600
H -0.2115 -2.2012 -0.9029
C -0.1438 2.1070 -0.6061
H 1.5398 -0.8738 -1.1591
H 1.7773 0.9655 1.2557
H -2.0294 -2.5659 0.4069
O -1.5006 2.4381 -0.8651
C -1.1274 -1.6064 -0.9780
C 0.7537 -0.9168 1.4648
F 2.7938 2.0919 -0.8057
H -0.1509 0.5648 -2.0425
N -1.5927 -1.3175 1.8827
H -0.7500 0.5978 1.6888
H -1.3530 -1.3785 2.8660
O -2.2323 -2.3699 -0.5180
H 0.5181 2.7205 -1.2180
C 0.0409 0.6364 -0.9694
F 2.2354 1.1782 -2.6760
H -3.3358 -1.1169 1.1644
H 0.1020 2.2914 0.4433
C 1.7804 -0.0192 0.7860
C 2.5452 0.9142 -1.4004
H -1.3047 -1.4175 -2.0364
C -0.6568 -0.3948 1.2316
C 1.4656 0.1169 -0.7043
H 0.9575 -0.9636 2.5369

Structure: OC[C@@H]1[C@@H](CO)[C@@H](C(F)(F)F)CC[C@@H]1NO

32
C9H16F3NO3
C 0.7402 0.6148 -0.5192
H 2.7481 1.0384 0.1528
H -1.5336 1.6509 -1.6791
O 2.0495 -0.4323 2.0811
F -1.8483 0.6067 3.1274
C 2.2588 0.4314 -0.6107
C 0.8521 0.3481 2.0162
H 0.5969 1.7025 -0.4492
H 1.0963 1.4163 2.0233
N 0.1089 -1.2643 -2.0125
C -1.3860 0.4198 0.7963
C -1.4589 0.5611 -1.7078
H 0.1234 -1.0964 0.6341
C -2.1252 -0.1033 2.0181
H -2.1155 -1.1135 -0.5193
F -3.4541 -0.0355 1.8686
H 2.5909 0.7872 -1.5854
H -1.4427 1.5108 0.8733
C -2.1223 -0.0231 -0.4704
C 0.0112 0.1809 -1.8012
H 2.6414 -1.1337 0.4358
H -1.9866 0.2335 -2.6062
H 0.2533 0.1311 2.8948
F -1.8276 -1.3806 2.2851
C 0.0974 -0.0097 0.7393
O 1.3321 -1.5561 -2.7010
H 1.9441 -1.7032 -1.9637
H 2.4252 -0.3472 2.9578
H -3.1604 0.2979 -0.4238
H -0.5849 -1.5230 -2.7051
O 2.7066 -0.9114 -0.5001
H 0.4696 0.7021 -2.6494

Structure: OC[C@@H]1[C@@H](CO)[C@H](C(F)(F)F)CC[C@@H]1NO

16
C6H8BrN
H 1.3537 -0.8827 1.3797
Br -1.8700 2.6589 -1.0018
C 0.0158 0.6926 -0.2023
H 2.6845 0.2749 1.5303
N 1.1652 0.9350 0.2799
H -1.9881 -0.0108 0.0699
C -0.9780 -0.3300 0.3258
C -0.7203 -1.6485 -0.2511
C -0.4844 -2.7214 -0.7463
H -0.9207 -0.3846 1.4121
H 1.1581 0.5933 2.3457
C 1.6068 0.1770 1.4415
H -0.7694 0.7970 -2.2038
C -0.3925 1.4516 -1.4229
H -0.2849 -3.6698 -1.1793
H 0.4242 2.0674 -1.7772

Structure: C#CC/C(CBr)=N\C